Enthalpies of isomers of C14H20N2S (computed, gas phase, 298.15 K, from a machine-learned potential, ±0.3 kcal/mol):

isomer: ΔH relative to the lowest isomer listed (kcal/mol)
C[C@@H]1CC[C@@H](/N=C\c2ccccc2)CNCS1: 7.3
C[C@@H]1CC[C@H](/N=C\c2ccccc2)CNCS1: 5.7
C[C@@H]1CC[C@@H](/N=C/c2ccccc2)CNCS1: 1.5
C[C@@H]1CC[C@H](/N=C/c2ccccc2)CNCS1: 0.0